Vibrations (calculated, gas phase, harmonic):

CS(=O)(=O)c1cnc2ccnnc2n1, C7H6N4O2S:

Harmonic vibrations (cm^-1): 16, 70, 128, 162, 180, 200, 255, 279, 307, 360, 405, 442, 493, 518, 530, 540, 571, 623, 642, 705, 781, 795, 834, 869, 908, 953, 969, 977, 992, 1000, 1051, 1097, 1157, 1185, 1197, 1261, 1311, 1357, 1369, 1377, 1417, 1433, 1450, 1456, 1514, 1585, 1614, 1626, 3070, 3176, 3191, 3196, 3208, 3222
Zero-point energy: 3.721 eV
Entropy at 298.15 K (vibrations below 60 cm^-1 counted as 60): 442.0 J/(mol K)
Rotational constants (GHz): 1.712, 0.380, 0.332

CS(=O)(=O)c1cnc2ncccc2c1, C9H8N2O2S:

Harmonic vibrations (cm^-1): 37, 69, 136, 163, 176, 215, 255, 303, 323, 363, 407, 466, 479, 492, 526, 546, 548, 606, 649, 652, 775, 779, 803, 833, 899, 945, 965, 969, 976, 982, 991, 1006, 1048, 1106, 1146, 1183, 1198, 1243, 1299, 1333, 1354, 1382, 1391, 1392, 1440, 1460, 1462, 1494, 1515, 1596, 1644, 1654, 3059, 3164, 3168, 3174, 3176, 3186, 3191, 3214
Zero-point energy: 4.402 eV
Entropy at 298.15 K (vibrations below 60 cm^-1 counted as 60): 442.4 J/(mol K)
Rotational constants (GHz): 1.755, 0.360, 0.320

CS(=O)(=O)c1cnc2nccnc2c1, C8H7N3O2S:

Harmonic vibrations (cm^-1): 34, 70, 137, 158, 182, 215, 256, 302, 321, 368, 418, 471, 485, 503, 528, 553, 560, 600, 649, 668, 776, 783, 840, 886, 924, 953, 968, 975, 977, 991, 1001, 1041, 1097, 1179, 1185, 1218, 1292, 1320, 1354, 1367, 1387, 1399, 1429, 1459, 1462, 1486, 1504, 1596, 1613, 1643, 3060, 3166, 3170, 3176, 3181, 3186, 3211
Zero-point energy: 4.075 eV
Entropy at 298.15 K (vibrations below 60 cm^-1 counted as 60): 440.6 J/(mol K)
Rotational constants (GHz): 1.756, 0.365, 0.324